# Reaction thermochemistry (computed, gas phase, 298.15 K, ±0.5 kcal/mol)

reaction: ΔH (kcal/mol), ΔG (kcal/mol)
CC(=O)C=CP + Br → CC(=O)C(Br)CP: -14.8, -4.4
CC(=O)C=CP + C#N → CC(O)(C#N)C=CP: -7.8, 3.1
CC(=O)C=CP + Cl → CC(=O)CC(P)Cl: -11.2, -0.8
CC(=O)C=CP + [H][H] → CC(=O)CCP: -27.7, -19.4
N=C(CCO)CC(F)F → C=CC(=N)CC(F)F + O: 8.6, -2.8
N=C(CCO)CC(F)F + C → CCC(=N)CCO + FCF: 6.9, 5.1
N=C(CCO)CC(F)F → N=C(CC=O)CC(F)F + [H][H]: 19.6, 10.4
N=C(CCO)CC(F)F + ClCl → N=C(CC(F)F)CC(O)Cl + Cl: -34.7, -33.7